## Reaction thermochemistry, computed (isolated molecules, 298.15 K, machine-learned potential, ±0.6 kcal/mol)

reaction: type, heat of reaction (kcal/mol)
NCC(=O)C=CCO + [H][H] (hydrogen) = NCC(O)C=CCO: hydrogenation of the C=O bond, -14.2
NCC(=O)C=CCO + CN (methylamine) = CN=C(C=CCO)CN + O (water): imine formation with methylamine, -0.1
NCC(=O)C=CCO + CO (methanol) = COC(O)(C=CCO)CN: addition of methanol to the carbonyl group, -9.8
NCC(=O)C=CCO + O (water) = NCC(O)(O)C=CCO: hydration of the carbonyl group, -6.3
NCC(=O)C=CCO + [H][H] (hydrogen) = NCC(=O)CCCO: hydrogenation of the C=C bond, -29.3
NCC(=O)C=CCO + Br (hydrogen bromide) = NCC(=O)CC(Br)CO: addition of hydrogen bromide to the C=C bond, -16.8
NCC(=O)C=CCO + NO (hydroxylamine) = NCC(C=CCO)=NO + O (water): oxime formation, -10.2
NCC(=O)C=CCO + O (water) = NCC(=O)CC(O)CO: addition of water to the C=C bond, -12.0